Conformers of C#CC1CCN(CN)CC1, computed (isolated molecules, atoms numbered as in the SMILES, hydrogens last, ±0.1 kcal/mol):

conformer: shape | ΔE (kcal/mol)
- 1: C5-N6-C7-N8 -64°; N6-C7-N8-H19 -61°; C2 on C3 equatorial; C7 on N6 equatorial | 0.00
- 2: C5-N6-C7-N8 169°; N6-C7-N8-H19 171°; C2 on C3 equatorial; C7 on N6 equatorial | 0.20
- 3: C5-N6-C7-N8 72°; N6-C7-N8-H19 -70° | 5.84
- 4: C5-N6-C7-N8 67°; N6-C7-N8-H19 70° | 6.09